# Computed heats of reaction (gas phase, 298.15 K, from a machine-learned potential, ±2 kJ/mol)

{"reaction": "CC#N + [C-]#[N+]C -> [C-]#[N+]CC#N + C", "heat_of_reaction_kj_per_mol": 31.3}
{"reaction": "C#N + [C-]#[N+]CC -> [C-]#[N+]CC#N + C", "heat_of_reaction_kj_per_mol": 4.2}
{"reaction": "N#CCC#N -> [C-]#[N+]CC#N", "heat_of_reaction_kj_per_mol": 101.1}
{"reaction": "[C-]#[N+]C(Cl)C#N + Cl -> [C-]#[N+]CC#N + ClCl", "heat_of_reaction_kj_per_mol": 81.7}
{"reaction": "[C-]#[N+]CC(N)=O -> [C-]#[N+]CC#N + O", "heat_of_reaction_kj_per_mol": 106.8}
{"reaction": "CC + [C-]#[N+]CC=C -> [C-]#[N+]CC(=C)C + C", "heat_of_reaction_kj_per_mol": -26.7}
{"reaction": "[C-]#[N+]CC(C)(C)O -> [C-]#[N+]CC(=C)C + O", "heat_of_reaction_kj_per_mol": 62.5}
{"reaction": "[C-]#[N+]CC(=C)CCl + Cl -> [C-]#[N+]CC(=C)C + ClCl", "heat_of_reaction_kj_per_mol": 111.4}
{"reaction": "[C-]#[N+]CC1(C)CC=CCC1 -> [C-]#[N+]CC(=C)C + C=CC=C", "heat_of_reaction_kj_per_mol": 170.7}
{"reaction": "[C-]#[N+]CC(C)(Br)CBr -> [C-]#[N+]CC(=C)C + BrBr", "heat_of_reaction_kj_per_mol": 117.9}
{"reaction": "[C-]#[N+]CC(C)(C)Cl -> [C-]#[N+]CC(=C)C + Cl", "heat_of_reaction_kj_per_mol": 74.2}
{"reaction": "[C-]#[N+]CC(C)(C)Br -> [C-]#[N+]CC(=C)C + Br", "heat_of_reaction_kj_per_mol": 80.5}
{"reaction": "[C-]#[N+]C(Cl)C(=C)C + Cl -> [C-]#[N+]CC(=C)C + ClCl", "heat_of_reaction_kj_per_mol": 105.6}
{"reaction": "[C-]#[N+]C + O=C=O -> [C-]#[N+]CC(=O)O", "heat_of_reaction_kj_per_mol": 49.2}
{"reaction": "O=CO + [C-]#[N+]CC -> [C-]#[N+]CC(=O)O + C", "heat_of_reaction_kj_per_mol": -13.2}
{"reaction": "CC(=O)O + [C-]#[N+]C -> [C-]#[N+]CC(=O)O + C", "heat_of_reaction_kj_per_mol": 11.2}
{"reaction": "[C-]#[N+]CC(=O)OC + O -> [C-]#[N+]CC(=O)O + CO", "heat_of_reaction_kj_per_mol": 22.7}
{"reaction": "[C-]#[N+]CC(=O)NC + O -> [C-]#[N+]CC(=O)O + CN", "heat_of_reaction_kj_per_mol": 46.1}
{"reaction": "[C-]#[N+]C(Cl)C(=O)O + Cl -> [C-]#[N+]CC(=O)O + ClCl", "heat_of_reaction_kj_per_mol": 87.5}
{"reaction": "N#CCC(=O)O -> [C-]#[N+]CC(=O)O", "heat_of_reaction_kj_per_mol": 98.2}
{"reaction": "COC(=O)CC#N -> [C-]#[N+]CC(=O)OC", "heat_of_reaction_kj_per_mol": 98.4}
{"reaction": "COC=O + [C-]#[N+]CC -> [C-]#[N+]CC(=O)OC + C", "heat_of_reaction_kj_per_mol": -14.8}
{"reaction": "CO + [C-]#[N+]CC(=O)O -> [C-]#[N+]CC(=O)OC + O", "heat_of_reaction_kj_per_mol": -22.7}
{"reaction": "[C-]#[N+]CC(=O)OCCl + Cl -> [C-]#[N+]CC(=O)OC + ClCl", "heat_of_reaction_kj_per_mol": 112.2}
{"reaction": "COC(C)=O + [C-]#[N+]C -> [C-]#[N+]CC(=O)OC + C", "heat_of_reaction_kj_per_mol": 8.3}
{"reaction": "[C-]#[N+]C(Cl)C(=O)OC + Cl -> [C-]#[N+]CC(=O)OC + ClCl", "heat_of_reaction_kj_per_mol": 90.3}
{"reaction": "[C-]#[N+]CC(C)CCl + Cl -> [C-]#[N+]CC(C)C + ClCl", "heat_of_reaction_kj_per_mol": 119.3}
{"reaction": "[C-]#[N+]CC(C)(C)Cl + Cl -> [C-]#[N+]CC(C)C + ClCl", "heat_of_reaction_kj_per_mol": 133.7}
{"reaction": "CC(C)C + [C-]#[N+]C -> [C-]#[N+]CC(C)C + C", "heat_of_reaction_kj_per_mol": -19.9}
{"reaction": "CC(C)CC#N -> [C-]#[N+]CC(C)C", "heat_of_reaction_kj_per_mol": 95.1}
{"reaction": "CC + [C-]#[N+]CCC -> [C-]#[N+]CC(C)C + C", "heat_of_reaction_kj_per_mol": -19.2}
{"reaction": "FC(F)F + [C-]#[N+]CC -> [C-]#[N+]CC(F)(F)F + C", "heat_of_reaction_kj_per_mol": -9.5}
{"reaction": "[C-]#[N+]C(Cl)C(F)(F)F + Cl -> [C-]#[N+]CC(F)(F)F + ClCl", "heat_of_reaction_kj_per_mol": 87.1}
{"reaction": "CC(F)(F)F + [C-]#[N+]C -> [C-]#[N+]CC(F)(F)F + C", "heat_of_reaction_kj_per_mol": 18.4}
{"reaction": "N#CCC(F)(F)F -> [C-]#[N+]CC(F)(F)F", "heat_of_reaction_kj_per_mol": 98.5}